# Vibrations (calculated, isolated molecules, harmonic)

## OCn1nc(O)c(C[C@@H](O)Nc2ccc3cnnnc3c2)n1, C12H13N7O3

Vibrational wavenumbers, cm⁻¹: 9, 20, 35, 49, 58, 89, 100, 136, 171, 179, 217, 250, 274, 286, 301, 338, 353, 375, 384, 387, 414, 445, 465, 473, 524, 536, 544, 569, 594, 611, 656, 659, 688, 703, 708, 758, 795, 803, 808, 822, 839, 846, 883, 897, 924, 957, 961, 969, 986, 996, 1010, 1029, 1086, 1102, 1127, 1159, 1180, 1205, 1209, 1217, 1243, 1266, 1272, 1305, 1325, 1327, 1352, 1364, 1373, 1383, 1395, 1400, 1421, 1430, 1438, 1448, 1458, 1474, 1502, 1512, 1540, 1566, 1594, 1609, 1630, 1669, 3054, 3073, 3079, 3114, 3164, 3175, 3184, 3194, 3201, 3508, 3681, 3815, 3827
Zero-point energy: 7.286 eV
Entropy at 298.15 K (vibrations below 60 cm^-1 counted as 60): 585.7 J/(mol K)
Rotational constants (GHz): 0.470, 0.151, 0.119

## OCn1ncc(C(F)(F)F)n1, C4H4F3N3O

Vibrational wavenumbers, cm⁻¹: 18, 59, 95, 150, 170, 301, 356, 387, 402, 449, 483, 567, 592, 689, 741, 754, 791, 881, 1000, 1021, 1026, 1114, 1144, 1198, 1208, 1226, 1255, 1357, 1388, 1413, 1427, 1439, 1463, 1505, 1583, 3087, 3184, 3292, 3827
Zero-point energy: 2.668 eV
Entropy at 298.15 K (vibrations below 60 cm^-1 counted as 60): 409.7 J/(mol K)
Rotational constants (GHz): 2.517, 0.632, 0.574

## OCn1ncc2cnnnc21, C5H5N5O

Vibrational wavenumbers, cm⁻¹: 44, 91, 196, 218, 241, 402, 432, 452, 488, 570, 615, 644, 659, 774, 802, 812, 858, 950, 960, 971, 992, 1096, 1116, 1132, 1194, 1230, 1280, 1345, 1360, 1373, 1414, 1431, 1465, 1502, 1524, 1598, 1617, 3073, 3172, 3195, 3266, 3808
Zero-point energy: 3.122 eV
Entropy at 298.15 K (vibrations below 60 cm^-1 counted as 60): 382.0 J/(mol K)
Rotational constants (GHz): 2.099, 1.060, 0.737

## OCn1nccc1CNc1nnc2nccc(S)c2n1, C11H11N7OS

Vibrational wavenumbers, cm⁻¹: 22, 27, 36, 76, 90, 126, 134, 152, 185, 192, 199, 301, 315, 323, 344, 376, 391, 417, 433, 444, 495, 514, 541, 549, 586, 593, 641, 665, 681, 687, 748, 757, 772, 797, 823, 837, 851, 866, 901, 910, 928, 937, 971, 981, 988, 1036, 1055, 1063, 1069, 1111, 1145, 1151, 1217, 1236, 1241, 1278, 1319, 1337, 1345, 1362, 1377, 1392, 1403, 1428, 1433, 1446, 1460, 1474, 1488, 1509, 1518, 1539, 1582, 1591, 1604, 1631, 2675, 3082, 3092, 3153, 3159, 3171, 3198, 3254, 3273, 3570, 3818
Zero-point energy: 6.254 eV
Entropy at 298.15 K (vibrations below 60 cm^-1 counted as 60): 549.0 J/(mol K)
Rotational constants (GHz): 0.574, 0.187, 0.161

## OCn1nnc([C@@H](O)[C@@H]2Cc3conc3[C@@H]2/C=N/O)n1, C10H12N6O4

Vibrational wavenumbers, cm⁻¹: 46, 58, 69, 90, 91, 106, 129, 137, 178, 189, 210, 244, 260, 283, 302, 316, 333, 346, 374, 412, 448, 468, 487, 533, 572, 580, 592, 684, 712, 714, 724, 759, 778, 819, 838, 854, 857, 887, 952, 958, 980, 1001, 1004, 1035, 1058, 1066, 1092, 1096, 1110, 1117, 1121, 1173, 1181, 1188, 1220, 1242, 1256, 1271, 1286, 1303, 1318, 1326, 1343, 1355, 1376, 1391, 1409, 1425, 1435, 1441, 1442, 1478, 1498, 1503, 1548, 1548, 1670, 1694, 3021, 3037, 3072, 3100, 3110, 3117, 3127, 3186, 3275, 3745, 3800, 3835
Zero-point energy: 6.622 eV
Entropy at 298.15 K (vibrations below 60 cm^-1 counted as 60): 557.1 J/(mol K)
Rotational constants (GHz): 0.670, 0.228, 0.190

## OCn1nnc([C@@H](O)[C@@H]2Cc3conc3[C@H]2/C=N\O)n1, C10H12N6O4

Vibrational wavenumbers, cm⁻¹: 28, 69, 73, 83, 98, 110, 150, 162, 173, 186, 201, 229, 260, 279, 309, 326, 340, 390, 404, 447, 457, 476, 508, 579, 590, 608, 653, 663, 695, 706, 736, 752, 782, 825, 842, 867, 884, 890, 915, 938, 968, 1014, 1022, 1035, 1044, 1077, 1096, 1108, 1109, 1118, 1123, 1164, 1180, 1200, 1211, 1238, 1257, 1272, 1295, 1297, 1315, 1338, 1348, 1356, 1374, 1387, 1414, 1415, 1418, 1446, 1456, 1474, 1496, 1506, 1546, 1548, 1670, 1716, 3016, 3048, 3061, 3082, 3087, 3130, 3173, 3177, 3276, 3651, 3802, 3829
Zero-point energy: 6.637 eV
Entropy at 298.15 K (vibrations below 60 cm^-1 counted as 60): 550.1 J/(mol K)
Rotational constants (GHz): 0.682, 0.237, 0.191